Vibrations, computed (gas phase, harmonic)

CSC[Si](C)(C)[C@H]1CCCC[C@H]1[Si@@](C)(CN)CS(C)(=O)=O, C14H33NO2S2Si2:

Frequencies (harmonic, cm-1): 26, 36, 42, 47, 58, 67, 77, 104, 107, 111, 112, 125, 130, 139, 150, 158, 172, 174, 193, 201, 204, 208, 211, 220, 225, 228, 244, 254, 266, 290, 305, 318, 331, 336, 337, 372, 388, 454, 482, 494, 515, 539, 605, 622, 651, 668, 684, 696, 702, 708, 719, 735, 737, 759, 764, 781, 795, 803, 809, 820, 830, 834, 849, 853, 862, 894, 903, 918, 936, 968, 976, 979, 982, 1022, 1048, 1060, 1064, 1071, 1087, 1109, 1111, 1115, 1134, 1149, 1172, 1178, 1195, 1208, 1239, 1267, 1291, 1296, 1297, 1303, 1309, 1316, 1334, 1350, 1353, 1358, 1363, 1365, 1382, 1388, 1392, 1426, 1441, 1458, 1460, 1462, 1462, 1463, 1465, 1469, 1473, 1478, 1484, 1489, 1490, 1496, 1496, 1506, 1665, 2906, 2967, 3003, 3010, 3012, 3015, 3018, 3024, 3026, 3029, 3033, 3038, 3058, 3061, 3066, 3069, 3073, 3078, 3078, 3088, 3100, 3106, 3112, 3116, 3116, 3119, 3123, 3132, 3139, 3165, 3171, 3493, 3574
Zero-point energy: 1211 kJ/mol
Entropy at 298.15 K (vibrations below 60 cm^-1 counted as 60): 771.4 J/(mol K)
Rotational constants (GHz): 0.264, 0.176, 0.159

CSC[Si](C)(C)[C@H]1CCCC[C@@H]1[Si@](C)(CN)CS(C)(=O)=O, C14H33NO2S2Si2:

Frequencies (harmonic, cm-1): 27, 38, 41, 51, 64, 73, 80, 82, 95, 109, 113, 122, 134, 144, 156, 165, 168, 173, 179, 183, 187, 196, 203, 212, 229, 235, 240, 264, 270, 286, 296, 312, 320, 323, 354, 374, 398, 436, 485, 493, 520, 574, 607, 631, 639, 661, 670, 693, 708, 709, 717, 734, 739, 757, 773, 775, 783, 786, 809, 821, 822, 831, 835, 856, 866, 890, 895, 914, 950, 970, 980, 982, 986, 1002, 1051, 1063, 1064, 1085, 1098, 1104, 1120, 1126, 1143, 1148, 1169, 1178, 1194, 1214, 1228, 1263, 1281, 1285, 1287, 1293, 1296, 1316, 1343, 1351, 1355, 1356, 1358, 1361, 1375, 1386, 1388, 1420, 1440, 1458, 1459, 1463, 1464, 1465, 1465, 1470, 1470, 1479, 1482, 1492, 1496, 1498, 1509, 1518, 1666, 2935, 2969, 2992, 3004, 3016, 3017, 3022, 3026, 3030, 3032, 3045, 3050, 3052, 3053, 3056, 3063, 3073, 3074, 3094, 3096, 3104, 3107, 3109, 3114, 3118, 3121, 3125, 3136, 3146, 3159, 3169, 3500, 3583
Zero-point energy: 1210 kJ/mol
Entropy at 298.15 K (vibrations below 60 cm^-1 counted as 60): 775.4 J/(mol K)
Rotational constants (GHz): 0.241, 0.209, 0.136

CP(C)[C@H]1C[N@@]1CO, C5H12NOP:

Frequencies (harmonic, cm-1): 55, 112, 159, 183, 195, 208, 214, 261, 301, 368, 425, 558, 606, 671, 703, 734, 762, 831, 883, 892, 920, 970, 985, 1041, 1067, 1074, 1106, 1128, 1168, 1286, 1300, 1319, 1330, 1335, 1396, 1444, 1466, 1468, 1477, 1480, 1506, 1512, 3027, 3029, 3033, 3091, 3116, 3117, 3122, 3124, 3129, 3134, 3218, 3707
Zero-point energy: 447 kJ/mol
Entropy at 298.15 K (vibrations below 60 cm^-1 counted as 60): 405.5 J/(mol K)
Rotational constants (GHz): 2.663, 1.193, 1.078

C=C[C@@H]1C=C[C@H](CC(=O)O)C=C1, C10H12O2:

Frequencies (harmonic, cm-1): 25, 43, 71, 94, 135, 188, 244, 291, 315, 362, 439, 461, 521, 564, 580, 611, 641, 663, 682, 742, 761, 846, 883, 898, 936, 940, 973, 1000, 1007, 1016, 1019, 1037, 1094, 1116, 1151, 1160, 1188, 1217, 1222, 1282, 1285, 1316, 1334, 1351, 1379, 1408, 1422, 1444, 1454, 1463, 1683, 1684, 1731, 1815, 3006, 3023, 3045, 3100, 3140, 3146, 3149, 3159, 3171, 3182, 3236, 3770
Zero-point energy: 522 kJ/mol
Entropy at 298.15 K (vibrations below 60 cm^-1 counted as 60): 446.4 J/(mol K)
Rotational constants (GHz): 2.172, 0.439, 0.429

C=C[C@@H]1C=C[C@@H](CC(=O)O)C=C1, C10H12O2:

Frequencies (harmonic, cm-1): 28, 44, 67, 91, 133, 172, 227, 307, 330, 402, 407, 448, 522, 544, 580, 626, 646, 664, 676, 741, 765, 844, 885, 898, 937, 941, 970, 999, 1009, 1016, 1019, 1038, 1096, 1118, 1152, 1160, 1187, 1217, 1224, 1281, 1286, 1316, 1334, 1347, 1377, 1407, 1422, 1445, 1455, 1463, 1684, 1684, 1732, 1816, 3001, 3020, 3045, 3101, 3140, 3144, 3152, 3158, 3170, 3181, 3236, 3771
Zero-point energy: 522 kJ/mol
Entropy at 298.15 K (vibrations below 60 cm^-1 counted as 60): 447.4 J/(mol K)
Rotational constants (GHz): 2.898, 0.408, 0.386